Effects of one substituent, computed (gas phase, 298.15 K, machine-learned potential, ±2 kJ/mol)

**Bond dissociation enthalpy**

| substituent | molecule | product | bond dissociation enthalpy (kJ/mol) |
| --- | --- | --- | --- |
| ethyl | CCCNc1cccc(Br)c1 | CCCNc1c[c]cc(Br)c1 + [H] | 470 |
| methyl | CCNc1cccc(Br)c1 | CCNc1c[c]cc(Br)c1 + [H] | 470 |
| H | CNc1cccc(Br)c1 | CNc1c[c]cc(Br)c1 + [H] | 471 |
| acetoxy | CC(=O)OCNc1cccc(Br)c1 | CC(=O)OCNc1c[c]cc(Br)c1 + [H] | 471 |
| acetamido | CC(=O)NCNc1cccc(Br)c1 | CC(=O)NCNc1c[c]cc(Br)c1 + [H] | 471 |
| ethynyl | C#CCNc1cccc(Br)c1 | C#CCNc1c[c]cc(Br)c1 + [H] | 471 |
| hydroxy | OCNc1cccc(Br)c1 | OCNc1c[c]cc(Br)c1 + [H] | 471 |
| mercapto | SCNc1cccc(Br)c1 | SCNc1c[c]cc(Br)c1 + [H] | 471 |

| substituent | molecule | product | bond dissociation enthalpy (kJ/mol) |
| --- | --- | --- | --- |
| 4-nitrophenyl | COCCN(C=O)Cc1ccc([N+](=O)[O-])cc1 | COCCN([CH]c1ccc([N+](=O)[O-])cc1)C=O + [H] | 362 |
| 4-fluorophenyl | COCCN(C=O)Cc1ccc(F)cc1 | COCCN([CH]c1ccc(F)cc1)C=O + [H] | 369 |
| chloromethyl | COCCN(C=O)CCCl | COCCN([CH]CCl)C=O + [H] | 384 |
| acetamido | COCCN(C=O)CNC(C)=O | COCCN([CH]NC(C)=O)C=O + [H] | 389 |
| ethyl | CCCN(C=O)CCOC | CC[CH]N(C=O)CCOC + [H] | 393 |
| H | COCCN(C)C=O | [CH2]N(C=O)CCOC + [H] | 394 |
| aminomethyl | COCCN(C=O)CCN | COCCN([CH]CN)C=O + [H] | 395 |
| hydroxy | COCCN(C=O)CO | COCCN([CH]O)C=O + [H] | 396 |

**Deprotonation enthalpy**

| substituent | molecule | product | deprotonation enthalpy (kJ/mol) |
| --- | --- | --- | --- |
| trifluoromethyl | CC(C)(C)C(NC(F)(F)F)C(=O)O | CC(C)(C)C(NC(F)(F)F)C(=O)[O-] | 1375 |
| 2-hydroxyethyl | CC(C)(C)C(NCCO)C(=O)O | CC(C)(C)C(NCCO)C(=O)[O-] | 1386 |
| isopropenyl | C=C(C)NC(C(=O)O)C(C)(C)C | C=C(C)NC(C(=O)[O-])C(C)(C)C | 1398 |
| dimethylamino | CN(C)NC(C(=O)O)C(C)(C)C | CN(C)NC(C(=O)[O-])C(C)(C)C | 1410 |
| 2-oxopropyl | CC(=O)CNC(C(=O)O)C(C)(C)C | CC(=O)CNC(C(=O)[O-])C(C)(C)C | 1412 |
| H | CC(C)(C)C(N)C(=O)O | CC(C)(C)C(N)C(=O)[O-] | 1420 |